**Bond dissociation enthalpies (calculated, gas phase, 298.15 K, some bonds left out, ±0.6 kcal/mol)**

C=CC(OCC=CC1CO1)c1ccc(F)cc1:

bond: radicals formed | bond dissociation enthalpy (kcal/mol)
- C-F: C=CC(OCC=CC1CO1)c1cc[c]cc1 + [F] | 127.3
- C-H: C=CC(OCC=CC1CO1)c1c[c]c(F)cc1 + [H] | 115.6
- C-H: C=CC(OCC=CC1CO1)c1[c]cc(F)cc1 + [H] | 113.8
- C-H: [CH]=CC(OCC=CC1CO1)c1ccc(F)cc1 + [H] | 112.1
- C-H: C=[C]C(OCC=CC1CO1)c1ccc(F)cc1 + [H] | 110.8
- C-H: C=CC(OC[C]=CC1CO1)c1ccc(F)cc1 + [H] | 110.4
- C-H: C=CC(OCC=[C]C1CO1)c1ccc(F)cc1 + [H] | 110.3
- C-C: [CH]=CCOC(C=C)c1ccc(F)cc1 + [CH]1CO1 | 108.7
- C-H: C=CC(OCC=CC1[CH]O1)c1ccc(F)cc1 + [H] | 104.4
- C-C: [CH2]OC(C=C)c1ccc(F)cc1 + [CH]=CC1CO1 | 99.9
- C-H: C=CC(OCC=C[C]1CO1)c1ccc(F)cc1 + [H] | 93.5
- C-C: C=C[CH]OCC=CC1CO1 + Fc1cc[c]cc1 | 86.5
- C-C: [CH]=C + Fc1ccc([CH]OCC=CC2CO2)cc1 | 85.9
- C-H: C=CC(O[CH]C=CC1CO1)c1ccc(F)cc1 + [H] | 81.2
- C-H: C=C[C](OCC=CC1CO1)c1ccc(F)cc1 + [H] | 77.7
- C-O: C=CC([O])c1ccc(F)cc1 + [CH2]C=CC1CO1 | 72.2
- C-O: C=C[CH]c1ccc(F)cc1 + [O]CC=CC1CO1 | 65.7

C=CC(OCC=CCC(=O)O)C(F)(F)F:

- C-F: C=CC(OCC=CCC(=O)O)[C](F)F + [F] | 127.5
- C-H: [CH]=CC(OCC=CCC(=O)O)C(F)(F)F + [H] | 111.5
- C-H: C=[C]C(OCC=CCC(=O)O)C(F)(F)F + [H] | 110.7
- O-H: C=CC(OCC=CCC([O])=O)C(F)(F)F + [H] | 110.4
- C-H: C=CC(OC[C]=CCC(=O)O)C(F)(F)F + [H] | 110.3
- C-H: C=CC(OCC=[C]CC(=O)O)C(F)(F)F + [H] | 110.0
- C-O: C=CC(OCC=CC[C]=O)C(F)(F)F + [OH] | 109.9
- C-C: [CH2]OC(C=C)C(F)(F)F + [CH]=CCC(=O)O | 100.8
- C-C: [CH]=CCOC(C=C)C(F)(F)F + [CH2]C(=O)O | 98.6
- C-C: [CH]=C + O=C(O)CC=CCO[CH]C(F)(F)F | 98.3
- C-H: C=C[C](OCC=CCC(=O)O)C(F)(F)F + [H] | 86.4
- C-H: C=CC(O[CH]C=CCC(=O)O)C(F)(F)F + [H] | 85.1
- C-H: C=CC(OCC=C[CH]C(=O)O)C(F)(F)F + [H] | 83.7
- C-C: C=C[CH]OCC=CCC(=O)O + F[C](F)F | 82.5
- C-C: [CH2]C=CCOC(C=C)C(F)(F)F + O=[C]O | 79.1
- C-O: C=CC([O])C(F)(F)F + [CH2]C=CCC(=O)O | 75.5
- C-O: C=C[CH]C(F)(F)F + [O]CC=CCC(=O)O | 73.2

C=CC(OCC=CCC)c1ccc(OC)cc1:

- C-H: C=CC(OCC=CCC)c1c[c]c(OC)cc1 + [H] | 112.7
- C-H: C=CC(OCC=CCC)c1[c]cc(OC)cc1 + [H] | 112.7
- C-H: [CH]=CC(OCC=CCC)c1ccc(OC)cc1 + [H] | 111.5
- C-H: C=[C]C(OCC=CCC)c1ccc(OC)cc1 + [H] | 109.9
- C-H: C=CC(OC[C]=CCC)c1ccc(OC)cc1 + [H] | 109.3
- C-H: C=CC(OCC=[C]CC)c1ccc(OC)cc1 + [H] | 108.3
- C-H: [CH2]CC=CCOC(C=C)c1ccc(OC)cc1 + [H] | 102.2
- C-O: C=CC(OCC=CCC)c1cc[c]cc1 + C[O] | 101.8
- C-C: [CH]=CCOC(C=C)c1ccc(OC)cc1 + [CH2]C | 100.7
- C-C: [CH2]OC(C=C)c1ccc(OC)cc1 + [CH]=CCC | 98.8
- C-H: [CH2]Oc1ccc(C(C=C)OCC=CCC)cc1 + [H] | 97.5
- C-C: [CH]=C + CCC=CCO[CH]c1ccc(OC)cc1 | 86.5
- C-C: C=C[CH]OCC=CCC + COc1cc[c]cc1 | 86.2
- C-H: C=CC(OCC=C[CH]C)c1ccc(OC)cc1 + [H] | 84.7
- C-H: C=CC(O[CH]C=CCC)c1ccc(OC)cc1 + [H] | 81.9
- C-H: C=C[C](OCC=CCC)c1ccc(OC)cc1 + [H] | 76.8
- C-C: [CH2]C=CCOC(C=C)c1ccc(OC)cc1 + [CH3] | 75.3
- C-O: C=CC([O])c1ccc(OC)cc1 + [CH2]C=CCC | 72.3
- C-O: C=C[CH]c1ccc(OC)cc1 + CCC=CC[O] | 65.2
- C-O: C=CC(OCC=CCC)c1ccc([O])cc1 + [CH3] | 64.2

C=CC(OCC=CCCO)C(=O)OC:

- C-H: [CH]=CC(OCC=CCCO)C(=O)OC + [H] | 111.5
- C-H: C=[C]C(OCC=CCCO)C(=O)OC + [H] | 111.0
- C-H: C=CC(OC[C]=CCCO)C(=O)OC + [H] | 109.2
- O-H: C=CC(OCC=CCC[O])C(=O)OC + [H] | 108.4
- C-H: C=CC(OCC=[C]CCO)C(=O)OC + [H] | 107.8
- C-C: [CH]=CCOC(C=C)C(=O)OC + [CH2]CO | 104.5
- C-H: [CH2]OC(=O)C(C=C)OCC=CCCO + [H] | 101.9
- C-O: C=CC([C]=O)OCC=CCCO + C[O] | 101.8
- C-C: [CH2]OC(C=C)C(=O)OC + [CH]=CCCO | 101.2
- C-O: [CH2]CC=CCOC(C=C)C(=O)OC + [OH] | 97.7
- C-H: C=CC(OCC=CC[CH]O)C(=O)OC + [H] | 95.0
- C-C: [CH]=C + COC(=O)[CH]OCC=CCCO | 91.2
- C-H: C=CC(OCC=C[CH]CO)C(=O)OC + [H] | 86.3
- C-H: C=CC(O[CH]C=CCCO)C(=O)OC + [H] | 83.1
- C-H: C=C[C](OCC=CCCO)C(=O)OC + [H] | 82.0
- C-C: [CH2]C=CCOC(C=C)C(=O)OC + [CH2]O | 75.7
- C-C: C=C[CH]OCC=CCCO + CO[C]=O | 75.7
- C-O: C=CC([O])C(=O)OC + [CH2]C=CCCO | 75.6
- C-O: C=C[CH]C(=O)OC + [O]CC=CCCO | 67.8

C=CC(OCC=CCCO)N(C)C:

- C-H: [CH]=CC(OCC=CCCO)N(C)C + [H] | 110.9
- C-H: C=[C]C(OCC=CCCO)N(C)C + [H] | 108.8
- C-H: C=CC(OC[C]=CCCO)N(C)C + [H] | 107.9
- O-H: C=CC(OCC=CCC[O])N(C)C + [H] | 106.6
- C-H: C=CC(OCC=[C]CCO)N(C)C + [H] | 106.1
- C-C: [CH]=CCOC(C=C)N(C)C + [CH2]CO | 103.1
- C-C: [CH2]OC(C=C)N(C)C + [CH]=CCCO | 98.1
- C-C: [CH]=C + CN(C)[CH]OCC=CCCO | 96.6
- C-O: [CH2]CC=CCOC(C=C)N(C)C + [OH] | 96.0
- C-H: C=CC(OCC=CC[CH]O)N(C)C + [H] | 94.7
- C-H: [CH2]N(C)C(C=C)OCC=CCCO + [H] | 94.5
- C-H: C=CC(OCC=C[CH]CO)N(C)C + [H] | 86.6
- C-H: C=CC(O[CH]C=CCCO)N(C)C + [H] | 82.2
- C-N: C=CC([N]C)OCC=CCCO + [CH3] | 81.3
- C-H: C=C[C](OCC=CCCO)N(C)C + [H] | 79.6
- C-C: [CH2]C=CCOC(C=C)N(C)C + [CH2]O | 73.9
- C-O: C=CC([O])N(C)C + [CH2]C=CCCO | 71.6
- C-O: C=C[CH]N(C)C + [O]CC=CCCO | 70.5
- C-N: C=C[CH]OCC=CCCO + C[N]C | 67.1

C=CC(OCC=CCF)c1ccco1:

- C-H: C=CC(OCC=CCF)c1[c]cco1 + [H] | 120.0
- C-H: C=CC(OCC=CCF)c1c[c]co1 + [H] | 119.9
- C-H: C=CC(OCC=CCF)c1cc[c]o1 + [H] | 119.7
- C-H: [CH]=CC(OCC=CCF)c1ccco1 + [H] | 111.3
- C-H: C=[C]C(OCC=CCF)c1ccco1 + [H] | 110.8
- C-H: C=CC(OCC=[C]CF)c1ccco1 + [H] | 109.4
- C-H: C=CC(OC[C]=CCF)c1ccco1 + [H] | 109.3
- C-C: [CH]=CCOC(C=C)c1ccco1 + [CH2]F | 102.6
- C-C: [CH2]OC(C=C)c1ccco1 + [CH]=CCF | 98.8
- C-F: [CH2]C=CCOC(C=C)c1ccco1 + [F] | 96.9
- C-C: C=C[CH]OCC=CCF + [c]1ccco1 | 91.8
- C-H: C=CC(OCC=C[CH]F)c1ccco1 + [H] | 84.5
- C-C: [CH]=C + FCC=CCO[CH]c1ccco1 | 84.5
- C-H: C=CC(O[CH]C=CCF)c1ccco1 + [H] | 81.3
- C-H: C=C[C](OCC=CCF)c1ccco1 + [H] | 76.2
- C-O: C=CC([O])c1ccco1 + [CH2]C=CCF | 72.3
- C-O: C=C[CH]c1ccco1 + [O]CC=CCF | 60.2

C=CC(OCC=CCN)N(C)C:

- C-H: [CH]=CC(OCC=CCN)N(C)C + [H] | 110.7
- C-H: C=CC(OC[C]=CCN)N(C)C + [H] | 109.3
- C-H: C=[C]C(OCC=CCN)N(C)C + [H] | 109.2
- C-H: C=CC(OCC=[C]CN)N(C)C + [H] | 108.4
- N-H: C=CC(OCC=CC[NH])N(C)C + [H] | 101.2
- C-C: [CH2]OC(C=C)N(C)C + [CH]=CCN | 97.4
- C-C: [CH]=C + CN(C)[CH]OCC=CCN | 95.8
- C-C: [CH]=CCOC(C=C)N(C)C + [CH2]N | 94.0
- C-H: [CH2]N(C)C(C=C)OCC=CCN + [H] | 92.2
- C-H: C=CC(O[CH]C=CCN)N(C)C + [H] | 80.4
- C-N: C=CC([N]C)OCC=CCN + [CH3] | 80.0
- C-H: C=C[C](OCC=CCN)N(C)C + [H] | 79.3
- C-H: C=CC(OCC=C[CH]N)N(C)C + [H] | 77.5
- C-N: [CH2]C=CCOC(C=C)N(C)C + [NH2] | 71.2
- C-O: C=CC([O])N(C)C + [CH2]C=CCN | 70.8
- C-O: C=C[CH]N(C)C + NCC=CC[O] | 69.7
- C-N: C=C[CH]OCC=CCN + C[N]C | 65.1

C=CC(OCC=CCN)c1ccncc1:

- C-H: C=CC(OCC=CCN)c1[c]cncc1 + [H] | 113.3
- C-H: [CH]=CC(OCC=CCN)c1ccncc1 + [H] | 111.6
- C-H: C=[C]C(OCC=CCN)c1ccncc1 + [H] | 110.4
- C-H: C=CC(OC[C]=CCN)c1ccncc1 + [H] | 109.2
- C-H: C=CC(OCC=[C]CN)c1ccncc1 + [H] | 108.3
- C-H: C=CC(OCC=CCN)c1c[c]ncc1 + [H] | 107.4
- N-H: C=CC(OCC=CC[NH])c1ccncc1 + [H] | 100.2
- C-C: [CH2]OC(C=C)c1ccncc1 + [CH]=CCN | 98.1
- C-C: [CH]=CCOC(C=C)c1ccncc1 + [CH2]N | 93.8
- C-C: [CH]=C + NCC=CCO[CH]c1ccncc1 | 84.3
- C-C: C=C[CH]OCC=CCN + [c]1ccncc1 | 83.8
- C-H: C=CC(O[CH]C=CCN)c1ccncc1 + [H] | 81.3
- C-H: C=C[C](OCC=CCN)c1ccncc1 + [H] | 78.2
- C-H: C=CC(OCC=C[CH]N)c1ccncc1 + [H] | 76.4
- C-O: C=CC([O])c1ccncc1 + [CH2]C=CCN | 72.5
- C-N: [CH2]C=CCOC(C=C)c1ccncc1 + [NH2] | 70.8
- C-O: C=C[CH]c1ccncc1 + NCC=CC[O] | 64.9